**Bond dissociation enthalpies, computed (gas phase, 298.15 K, machine-learned potential, ±0.6 kcal/mol)**

COC(=O)c1cnc(C#N)nc1:

bond	radicals formed	bond dissociation enthalpy (kcal/mol)
C-C	COC(=O)c1cn[c]nc1 + [C]#N	124.5
C-H	COC(=O)c1[c]nc(C#N)nc1 + hydrogen atom, [H]	110.0
C-C	CO[C]=O + N#Cc1nc[c]cn1	108.0
C-O	methoxy radical, C[O] + N#Cc1ncc([C]=O)cn1	102.7
C-H	[CH2]OC(=O)c1cnc(C#N)nc1 + hydrogen atom, [H]	100.0
C-O	methyl radical, [CH3] + N#Cc1ncc(C([O])=O)cn1	91.1

COC(=O)c1cnc(C(C)(C)C)nc1:

bond	radicals formed	bond dissociation enthalpy (kcal/mol)
C-C	CO[C]=O + CC(C)(C)c1nc[c]cn1	108.7
C-H	COC(=O)c1[c]nc(C(C)(C)C)nc1 + hydrogen atom, [H]	106.9
C-H	[CH2]C(C)(C)c1ncc(C(=O)OC)cn1 + hydrogen atom, [H]	102.5
C-O	methoxy radical, C[O] + CC(C)(C)c1ncc([C]=O)cn1	101.3
C-H	[CH2]OC(=O)c1cnc(C(C)(C)C)nc1 + hydrogen atom, [H]	99.8
C-C	COC(=O)c1cn[c]nc1 + tert-butyl radical, C[C](C)C	99.6
C-O	methyl radical, [CH3] + CC(C)(C)c1ncc(C([O])=O)cn1	89.3
C-C	COC(=O)c1cnc([C](C)C)nc1 + methyl radical, [CH3]	74.6